Proton affinities, computed (gas phase, 298.15 K, from a machine-learned potential, ±2 kJ/mol)

**CC(C)c1ccc(Cl)cn1**

{"ion_formed": "CC(C)c1ccc(Cl)c[nH+]1", "atom": "N", "proton_affinity_kj_per_mol": 931.1}

**CC(C)c1cnccc1C=O**

{"ion_formed": "CC(C)c1c[nH+]ccc1C=O", "atom": "N", "proton_affinity_kj_per_mol": 927.5}
{"ion_formed": "CC(C)c1cnccc1C=[OH+]", "atom": "O", "proton_affinity_kj_per_mol": 807.3}

**N#CC1CC(Cl)OC1=O**

{"ion_formed": "[NH+]#CC1CC(Cl)OC1=O", "atom": "N", "proton_affinity_kj_per_mol": 761.6}
{"ion_formed": "N#CC1CC(Cl)OC1=[OH+]", "atom": "O", "proton_affinity_kj_per_mol": 758.9}